Calculated geometry (isolated molecules, Å, at the energy minimum):

C=Cc1ccncc1OC(F)(F)F, C8H6F3NO

Rotational constants (GHz): 1.196, 0.677, 0.477

19
C8H6F3NO
F 1.860 -0.061 -1.823
H 1.984 0.805 2.064
N 0.492 -0.501 2.652
H -2.601 -1.389 -1.331
H -2.187 -1.381 0.820
F 3.223 0.560 -0.291
H -1.108 -1.741 3.005
C -2.181 -0.511 -1.801
C -1.223 0.219 -1.224
C -0.647 -1.091 2.273
C -1.247 -0.897 1.040
C -0.649 -0.056 0.098
F 2.649 1.944 -1.835
C 0.541 0.541 0.506
H -2.559 -0.245 -2.776
C 2.216 0.971 -1.059
C 1.069 0.309 1.768
O 1.181 1.454 -0.337
H -0.814 1.070 -1.749

C=Cc1ccncc1SC(=O)OC, C9H9NO2S

Rotational constants (GHz): 1.200, 0.497, 0.409

22
C9H9NO2S
S -1.861 -0.704 0.193
H -0.434 -1.453 -3.743
H 1.925 2.651 -0.296
C 0.919 2.608 -0.690
H 1.753 2.190 1.899
H -0.354 -3.061 -2.999
O -1.688 -1.739 -2.111
H -1.000 1.775 -0.604
C -1.014 -2.243 -3.275
N 0.573 -0.606 3.345
H 2.045 0.732 3.863
C -0.343 -0.913 2.429
C 0.187 0.989 1.038
C 1.147 1.302 2.002
H -1.801 -2.587 -3.934
O 0.331 -1.230 -1.238
H -0.932 -1.803 2.608
C -0.864 -1.267 -1.168
H 0.703 3.206 -1.562
C 1.303 0.489 3.114
C -0.019 1.828 -0.148
C -0.575 -0.163 1.276

C=Cc1ccncc1Sc1cccc(C(=O)O)c1, C14H11NO2S

Rotational constants (GHz): 0.884, 0.204, 0.197

29
C14H11NO2S
N -3.694 -1.667 -1.775
H -0.143 -0.652 3.223
H -0.838 -3.391 -2.202
H 2.503 -1.859 -1.374
C 1.517 1.914 1.772
C 1.194 0.946 2.720
O 2.903 3.690 1.061
H 3.667 4.208 1.344
S -1.235 1.406 -1.112
C 0.117 0.100 2.493
C 2.678 2.798 2.046
C 1.442 -2.058 -1.358
H -3.838 0.333 -1.300
C 0.564 -1.107 -1.686
C -3.152 -0.482 -1.499
H 0.914 -0.114 -1.940
H 1.048 2.767 -0.143
C -2.846 -2.674 -2.001
C -1.466 -2.541 -1.975
C -0.305 1.179 0.379
C -1.779 -0.241 -1.450
H -3.296 -3.633 -2.223
H 1.793 0.871 3.616
H 1.126 -3.045 -1.048
O 3.361 2.743 3.037
H -1.482 -0.436 1.165
C -0.639 0.219 1.332
C 0.777 2.029 0.597
C -0.891 -1.300 -1.700

C=Cc1ccncc1Sc1coc(S)c1, C11H9NOS2

Rotational constants (GHz): 1.025, 0.241, 0.216

24
C11H9NOS2
C -0.667 1.245 1.405
C -0.881 -0.624 2.908
C -0.540 0.303 0.374
H 2.809 -4.117 -2.608
H -1.006 -1.021 3.907
S -0.375 0.876 -1.294
H -0.518 -1.795 -0.094
C 1.892 -1.997 -2.752
S 3.274 -2.978 -3.139
H -1.175 4.658 1.617
C -0.146 -1.259 -3.036
C -0.608 2.688 1.142
C 0.402 -0.486 -2.061
O 0.746 -2.172 -3.484
H 0.007 3.000 0.306
H -0.904 1.424 3.534
N -0.765 -1.524 1.926
C -1.270 3.608 1.850
H -1.118 -1.265 -3.495
H -1.930 3.335 2.661
C -0.837 0.744 2.697
C -0.604 -1.056 0.691
H 2.475 -0.613 -1.178
C 1.739 -0.972 -1.876

C=Cc1ccnnc1[C@@H](N)C(=O)Nc1ncns1, C10H10N6OS

Rotational constants (GHz): 0.802, 0.203, 0.188

28
C10H10N6OS
H -0.635 1.074 2.431
C 3.357 0.424 0.114
H -0.747 -0.443 3.018
N -4.401 0.714 -3.142
C 1.122 0.321 0.849
O -0.609 -0.348 -1.340
C -0.235 -0.338 1.048
N 2.322 2.257 1.261
C -5.064 0.975 -2.045
N -4.456 0.856 -0.829
N -2.339 0.260 -0.017
H 4.250 2.327 0.612
N -0.958 0.135 2.218
S -2.865 0.270 -2.715
N 1.201 1.546 1.354
H 1.155 -1.945 -0.820
H 4.232 0.030 -0.383
H -6.097 1.286 -2.094
H 2.992 -3.546 -0.717
C -3.225 0.471 -1.046
C 2.193 -0.317 0.196
C 3.095 -2.558 -0.293
H -2.632 0.400 0.941
H 4.035 -2.317 0.186
C 3.369 1.703 0.660
C -1.061 -0.140 -0.227
H -0.091 -1.417 1.127
C 2.091 -1.679 -0.349

C=Cc1ccnnc1N(C)C, C8H11N3

Rotational constants (GHz): 1.356, 1.205, 0.678

22
C8H11N3
N -1.021 -0.562 0.853
C -2.421 -0.948 0.953
C -0.642 0.008 -0.364
H 0.929 0.999 1.650
C 2.771 1.090 0.647
C -0.148 -1.623 1.345
C -0.062 1.059 -2.734
H 0.897 -1.357 1.220
H 0.111 1.454 -3.726
H 3.318 0.994 -0.281
H -0.335 -2.564 0.814
H -2.663 -1.803 0.316
C 1.445 0.942 0.699
N -1.510 -0.078 -1.369
H -3.055 -0.118 0.659
H 3.342 1.298 1.540
C 0.590 0.704 -0.469
N -1.230 0.460 -2.559
C 0.873 1.225 -1.713
H 1.770 1.806 -1.878
H -2.618 -1.207 1.992
H -0.341 -1.779 2.405